Relaxed molecules: computed positions (bohr); atoms in the order of the SMILES, hydrogens last

12
C3H3Br2F3O
F -4.971 -0.826 -2.087
C -3.331 0.483 -0.759
F -4.382 1.143 1.426
F -2.795 2.612 -1.992
O -1.255 -0.979 -0.441
C 0.726 0.082 0.961
Br 0.512 -0.969 4.498
C 3.189 -0.898 -0.061
Br 3.779 0.449 -3.417
H 0.636 2.132 0.972
H 4.748 -0.288 1.115
H 3.143 -2.941 -0.212

Bonds of each atom but hydrogen, with their lengths:
F1: C2 2.483
C2: F1 2.483, F3 2.513, F4 2.518, O5 2.559
F3: C2 2.513
F4: C2 2.518
O5: C2 2.559, C6 2.649
C6: O5 2.649, Br7 3.696, C8 2.841, H10 2.052
Br7: C6 3.696
C8: C6 2.841, Br9 3.664, H11 2.046, H12 2.049
Br9: C8 3.664

SMILES: FC(F)(F)O[C@@H](Br)CBr

---

25
C10H12FNO
C 0.813 -4.005 -7.642
O -1.209 -2.753 -6.427
C -0.900 -2.205 -3.934
C 1.260 -2.750 -2.548
C 1.357 -2.090 0.006
C -0.659 -0.916 1.194
C -0.536 -0.214 3.948
N -0.921 2.493 4.273
C 0.888 3.738 5.225
C 0.701 6.539 5.519
F 1.657 7.227 7.861
C -2.818 -0.376 -0.235
C -2.944 -1.007 -2.764
H 0.210 -4.309 -9.579
H 2.522 -2.850 -7.630
H 1.211 -5.822 -6.751
H 2.869 -3.664 -3.406
H 3.050 -2.511 1.073
H 1.272 -0.838 4.744
H -2.050 -1.164 4.980
H 2.660 2.862 5.843
H 1.830 7.499 4.086
H -1.259 7.142 5.388
H -4.399 0.567 0.656
H -4.603 -0.595 -3.881

Bonds of each atom but hydrogen, with their lengths:
C1: O2 2.671, H14 2.051, H15 2.063, H16 2.062
O2: C1 2.671, C3 2.571
C3: O2 2.571, C4 2.624, C13 2.642
C4: C3 2.624, C5 2.640, H17 2.040
C5: C4 2.640, C6 2.618, H18 2.045
C6: C5 2.618, C7 2.845, C12 2.645
C7: C6 2.845, N8 2.753, H19 2.072, H20 2.064
N8: C7 2.753, C9 2.393
C9: N8 2.393, C10 2.823, H21 2.071
C10: C9 2.823, F11 2.621, H22 2.061, H23 2.055
F11: C10 2.621
C12: C6 2.645, C13 2.610, H24 2.045
C13: C3 2.642, C12 2.610, H25 2.042

Double bond: N8=C9
Aromatic bonds: C3:C4, C3:C13, C4:C5, C5:C6, C6:C12, C12:C13

SMILES: COc1ccc(C/N=C/CF)cc1

---

30
C10H19P
C 0.437 7.798 2.895
P 1.005 4.534 3.950
C 4.206 4.980 5.233
C 1.825 3.119 0.945
C 0.707 0.995 0.106
C 1.331 -0.181 -2.297
C 0.344 -2.295 -3.304
C -1.672 -4.038 -2.249
C -2.083 -6.182 -4.143
C -4.183 -2.633 -1.915
C -0.839 -5.205 0.267
H 0.304 9.026 4.544
H -1.348 7.897 1.875
H 1.952 8.484 1.675
H 5.453 5.901 3.875
H 4.101 6.135 6.934
H 5.004 3.153 5.745
H 3.266 4.015 -0.220
H -0.723 0.133 1.286
H 2.773 0.791 -3.386
H 1.088 -2.841 -5.136
H -0.341 -7.242 -4.440
H -3.519 -7.487 -3.452
H -2.708 -5.444 -5.965
H -5.639 -3.944 -1.271
H -4.797 -1.815 -3.702
H -4.042 -1.111 -0.540
H -2.285 -6.510 0.944
H -0.533 -3.782 1.719
H 0.917 -6.255 0.030

Bonds of each atom but hydrogen, with their lengths:
C1: P2 3.477, H12 2.060, H13 2.058, H14 2.063
P2: C1 3.477, C3 3.477, C4 3.421
C3: P2 3.477, H15 2.061, H16 2.059, H17 2.058
C4: P2 3.421, C5 2.543, H18 2.058
C5: C4 2.543, C6 2.747, H19 2.045
C6: C5 2.747, C7 2.541, H20 2.052
C7: C6 2.541, C8 2.866, H21 2.051
C8: C7 2.866, C9 2.890, C10 2.897, C11 2.896
C9: C8 2.890, H22 2.061, H23 2.060, H24 2.063
C10: C8 2.897, H25 2.062, H26 2.059, H27 2.056
C11: C8 2.896, H28 2.062, H29 2.056, H30 2.060

Double bonds: C4=C5, C6=C7

SMILES: CP(C)/C=C/C=C\C(C)(C)C

---

23
C11H9NS2
S 1.991 1.206 5.981
C 1.184 -0.114 3.323
C -1.199 -1.688 3.154
C -3.067 -0.612 1.312
C -4.244 -1.813 -0.648
C -5.904 -0.205 -2.021
C -5.943 2.193 -1.074
S -3.981 2.505 1.479
C 2.703 0.186 0.986
C 4.391 2.191 0.701
C 5.780 2.387 -1.511
N 5.624 0.747 -3.426
C 4.012 -1.169 -3.144
C 2.514 -1.521 -1.015
H -0.725 -3.602 2.543
H -2.004 -1.819 5.042
H -3.931 -3.781 -1.089
H -7.008 -0.797 -3.629
H -7.014 3.789 -1.741
H 4.599 3.570 2.191
H 7.085 3.943 -1.767
H 3.900 -2.489 -4.701
H 1.241 -3.114 -0.949

Bonds of each atom but hydrogen, with their lengths:
S1: C2 3.075
C2: S1 3.075, C3 2.861, C9 2.803
C3: C2 2.861, C4 2.836, H15 2.064, H16 2.057
C4: C3 2.836, C5 2.583, S8 3.253
C5: C4 2.583, C6 2.688, H17 2.041
C6: C5 2.688, C7 2.579, H18 2.038
C7: C6 2.579, S8 3.235, H19 2.034
S8: C4 3.253, C7 3.235
C9: C2 2.803, C10 2.636, C14 2.637
C10: C9 2.636, C11 2.619, H20 2.041
C11: C10 2.619, N12 2.526, H21 2.047
N12: C11 2.526, C13 2.520
C13: N12 2.520, C14 2.627, H22 2.044
C14: C9 2.637, C13 2.627, H23 2.040

Double bond: S1=C2
Aromatic bonds: C4:C5, C4:S8, C5:C6, C6:C7, C7:S8, C9:C10, C9:C14, C10:C11, C11:N12, N12:C13, C13:C14

SMILES: S=C(Cc1cccs1)c1ccncc1

---

14
C3H9NSi
C -2.047 -3.489 2.012
N -1.069 -1.406 0.528
C 0.873 -0.271 1.353
C 1.991 1.893 -0.077
Si 0.189 2.609 -3.055
H -2.036 -5.194 0.861
H -0.961 -3.829 3.741
H -4.005 -3.099 2.510
H 1.779 -0.846 3.128
H 3.965 1.480 -0.530
H 2.047 3.568 1.132
H 1.475 4.761 -4.294
H 0.225 0.451 -4.811
H -2.428 3.371 -2.497

Bonds of each atom but hydrogen, with their lengths:
C1: N2 2.738, H6 2.057, H7 2.070, H8 2.058
N2: C1 2.738, C3 2.396
C3: N2 2.396, C4 2.824, H9 2.074
C4: C3 2.824, Si5 3.554, H10 2.067, H11 2.067
Si5: C4 3.554, H12 2.796, H13 2.782, H14 2.782

Double bond: N2=C3

SMILES: C/N=C/C[SiH3]

---

31
C14H15ClO
C -2.794 -0.259 6.929
C -2.873 1.491 5.125
C -1.779 1.220 2.516
O -0.271 3.419 2.148
C 0.405 3.980 -0.274
C -0.052 2.657 -2.374
C 0.798 3.531 -4.879
C 1.740 1.615 -6.765
C -0.757 2.896 -7.179
C -0.298 -1.188 2.147
C -1.499 -3.348 1.253
C -0.187 -5.608 0.979
C 2.359 -5.677 1.606
Cl 4.020 -8.476 1.266
C 3.598 -3.541 2.496
C 2.255 -1.302 2.769
H -1.878 -2.063 6.640
H -3.655 0.084 8.747
H -3.794 3.287 5.464
H -3.332 1.264 1.142
H 1.435 5.745 -0.323
H -1.030 0.862 -2.306
H 1.734 5.347 -4.900
H 1.719 -0.343 -6.185
H 3.302 2.141 -7.964
H -0.892 4.293 -8.659
H -2.450 1.796 -6.877
H -3.485 -3.275 0.760
H -1.113 -7.288 0.283
H 5.581 -3.642 2.964
H 3.197 0.378 3.452

Bonds of each atom but hydrogen, with their lengths:
C1: C2 2.515, H17 2.044, H18 2.041
C2: C1 2.515, C3 2.842, H19 2.047
C3: C2 2.842, O4 2.692, C10 2.851, H20 2.074
O4: C3 2.692, C5 2.576
C5: O4 2.576, C6 2.524, H21 2.044
C6: C5 2.524, C7 2.786, H22 2.045
C7: C6 2.786, C8 2.849, C9 2.848, H23 2.043
C8: C7 2.849, C9 2.837, H24 2.042, H25 2.038
C9: C7 2.848, C8 2.837, H26 2.040, H27 2.041
C10: C3 2.851, C11 2.628, C16 2.630
C11: C10 2.628, C12 2.628, H28 2.048
C12: C11 2.628, C13 2.623, H29 2.041
C13: C12 2.623, Cl14 3.272, C15 2.625
Cl14: C13 3.272
C15: C13 2.625, C16 2.625, H30 2.040
C16: C10 2.630, C15 2.625, H31 2.044

Double bonds: C1=C2, C5=C6
Aromatic bonds: C10:C11, C10:C16, C11:C12, C12:C13, C13:C15, C15:C16

SMILES: C=C[C@@H](O/C=C/C1CC1)c1ccc(Cl)cc1

---

29
C13H16
C -1.517 -0.793 5.959
C -3.053 -2.473 4.878
C -2.429 -4.054 2.597
C 0.255 -3.839 1.732
C 1.119 -2.779 -0.396
C 3.896 -2.690 -0.963
C -0.535 -1.555 -2.368
C -0.172 1.278 -2.455
C -0.888 2.759 -0.392
C -0.542 5.360 -0.432
C 0.532 6.522 -2.534
C 1.251 5.064 -4.593
C 0.899 2.456 -4.549
H -2.116 0.271 7.595
H 0.360 -0.444 5.233
H -4.924 -2.757 5.666
H -2.832 -6.027 3.065
H -3.750 -3.569 1.089
H 1.647 -4.615 3.025
H 4.305 -3.647 -2.745
H 4.995 -3.587 0.525
H 4.535 -0.739 -1.167
H -2.520 -1.972 -2.022
H -0.064 -2.343 -4.217
H -1.705 1.863 1.256
H -1.109 6.483 1.178
H 0.802 8.546 -2.563
H 2.088 5.947 -6.235
H 1.465 1.326 -6.159

Bonds of each atom but hydrogen, with their lengths:
C1: C2 2.520, H14 2.041, H15 2.043
C2: C1 2.520, C3 2.845, H16 2.050
C3: C2 2.845, C4 2.828, H17 2.067, H18 2.063
C4: C3 2.828, C5 2.530, H19 2.052
C5: C4 2.530, C6 2.836, C7 2.850
C6: C5 2.836, H20 2.064, H21 2.056, H22 2.063
C7: C5 2.850, C8 2.857, H23 2.058, H24 2.064
C8: C7 2.857, C9 2.639, C13 2.631
C9: C8 2.639, C10 2.624, H25 2.046
C10: C9 2.624, C11 2.631, H26 2.043
C11: C10 2.631, C12 2.623, H27 2.042
C12: C11 2.623, C13 2.632, H28 2.044
C13: C8 2.631, C12 2.632, H29 2.047

Double bonds: C1=C2, C4=C5
Aromatic bonds: C8:C9, C8:C13, C9:C10, C10:C11, C11:C12, C12:C13

SMILES: C=CC/C=C(/C)Cc1ccccc1

---

24
C8H14O2
C 2.225 0.873 -4.559
C 2.446 -1.611 -4.232
C 2.439 -2.918 -1.716
O 1.960 -1.289 0.341
C -0.654 -0.777 0.713
C -1.923 -2.974 1.974
C -3.856 -4.232 0.968
C -0.806 1.562 2.346
O -0.039 3.674 0.924
C 0.053 5.870 2.423
H 1.990 2.134 -2.967
H 2.268 1.680 -6.433
H 2.678 -2.847 -5.852
H 4.292 -3.752 -1.368
H 1.076 -4.478 -1.738
H -1.569 -0.380 -1.100
H -1.156 -3.529 3.791
H -4.732 -5.804 1.932
H -4.616 -3.705 -0.856
H 0.425 1.309 3.995
H -2.754 1.811 3.013
H 0.637 7.418 1.208
H 1.416 5.660 3.963
H -1.801 6.304 3.230

Bonds of each atom but hydrogen, with their lengths:
C1: C2 2.515, H11 2.044, H12 2.041
C2: C1 2.515, C3 2.835, H13 2.051
C3: C2 2.835, O4 2.667, H14 2.062, H15 2.072
O4: C3 2.667, C5 2.690
C5: O4 2.690, C6 2.833, C8 2.857, H16 2.069
C6: C5 2.833, C7 2.516, H17 2.049
C7: C6 2.516, H18 2.042, H19 2.045
C8: C5 2.857, O9 2.659, H20 2.073, H21 2.074
O9: C8 2.659, C10 2.660
C10: O9 2.660, H22 2.053, H23 2.067, H24 2.068

Double bonds: C1=C2, C6=C7

SMILES: C=CCO[C@@H](C=C)COC